Computed conformers (isolated molecules, atoms numbered as in the SMILES, hydrogens last, machine-learned potential, ±0.1 kcal/mol):

C#C/C=C/C=C/C=C\C=C:

| conformer | shape | energy above the lowest (kcal/mol) |
| --- | --- | --- |
| 1 | C3-C4-C5-C6 180°; C5-C6-C7-C8 -180°; C7-C8-C9-C10 -180° | 0.00 |
| 2 | C3-C4-C5-C6 -180°; C5-C6-C7-C8 176°; C7-C8-C9-C10 -42° | 3.10 |
| 3 | C3-C4-C5-C6 25°; C5-C6-C7-C8 -179°; C7-C8-C9-C10 -180° | 3.30 |
| 4 | C3-C4-C5-C6 -180°; C5-C6-C7-C8 38°; C7-C8-C9-C10 -174° | 3.43 |
| 5 | C3-C4-C5-C6 -23°; C5-C6-C7-C8 174°; C7-C8-C9-C10 -41° | 6.30 |

C#C/C=C/C=C\C=C/C=C:

| conformer | shape | energy above the lowest (kcal/mol) |
| --- | --- | --- |
| 1 | C3-C4-C5-C6 -180°; C5-C6-C7-C8 -180°; C7-C8-C9-C10 180° | 0.00 |
| 2 | C3-C4-C5-C6 177°; C5-C6-C7-C8 -52°; C7-C8-C9-C10 177° | 2.62 |
| 3 | C3-C4-C5-C6 180°; C5-C6-C7-C8 172°; C7-C8-C9-C10 -40° | 3.02 |
| 4 | C3-C4-C5-C6 -37°; C5-C6-C7-C8 172°; C7-C8-C9-C10 180° | 3.39 |
| 5 | C3-C4-C5-C6 -34°; C5-C6-C7-C8 168°; C7-C8-C9-C10 -36° | 5.80 |

CC(=O)CCCc1ccc(C(F)(F)F)cc1:

| conformer | shape | energy above the lowest (kcal/mol) |
| --- | --- | --- |
| 1 | C1-C2-C4-C5 -169°; C2-C4-C5-C6 63°; C4-C5-C6-C7 52°; C5-C6-C7-C8 -106°; C9-C10-C11-F12 -146° | 0.00 |
| 2 | C1-C2-C4-C5 -172°; C2-C4-C5-C6 66°; C4-C5-C6-C7 55°; C5-C6-C7-C8 72°; C9-C10-C11-F12 151° | 0.04 |
| 3 | C1-C2-C4-C5 173°; C2-C4-C5-C6 -71°; C4-C5-C6-C7 177°; C5-C6-C7-C8 -84°; C9-C10-C11-F12 -30° | 0.46 |
| 4 | C1-C2-C4-C5 180°; C2-C4-C5-C6 179°; C4-C5-C6-C7 62°; C5-C6-C7-C8 -110°; C9-C10-C11-F12 -153° | 0.82 |
| 5 | C1-C2-C4-C5 -180°; C2-C4-C5-C6 -180°; C4-C5-C6-C7 -62°; C5-C6-C7-C8 -69°; C9-C10-C11-F12 151° | 0.82 |

CN(C)C[C@](N)(Cl)C#N:

| conformer | shape | energy above the lowest (kcal/mol) |
| --- | --- | --- |
| 1 | C1-N2-C4-C5 110°; N2-C4-C5-N6 50°; C4-C5-N6-H18 -53° | 0.00 |
| 2 | C1-N2-C4-C5 -98°; N2-C4-C5-N6 -56°; C4-C5-N6-H18 50° | 1.72 |
| 3 | C1-N2-C4-C5 92°; N2-C4-C5-N6 -68°; C4-C5-N6-H18 -61° | 2.19 |
| 4 | C1-N2-C4-C5 -64°; N2-C4-C5-N6 -56°; C4-C5-N6-H18 -178° | 2.80 |
| 5 | C1-N2-C4-C5 -170°; N2-C4-C5-N6 165°; C4-C5-N6-H18 -64° | 3.56 |

C#CCCC(=O)C[C@H](O)OC:

| conformer | shape | energy above the lowest (kcal/mol) |
| --- | --- | --- |
| 1 | C2-C3-C4-C5 177°; C3-C4-C5-O6 100°; C4-C5-C7-C8 128°; C5-C7-C8-O9 63°; C7-C8-O9-H20 -43°; hydrogen bond O9-H···O6 1.95 Å | 0.00 |
| 2 | C2-C3-C4-C5 -63°; C3-C4-C5-O6 -88°; C4-C5-C7-C8 115°; C5-C7-C8-O9 65°; C7-C8-O9-H20 -39°; hydrogen bond O9-H···O6 2.00 Å | 0.62 |
| 3 | C2-C3-C4-C5 -180°; C3-C4-C5-O6 -2°; C4-C5-C7-C8 -108°; C5-C7-C8-O9 -176°; C7-C8-O9-H20 -58° | 0.96 |
| 4 | C2-C3-C4-C5 71°; C3-C4-C5-O6 25°; C4-C5-C7-C8 -165°; C5-C7-C8-O9 -63°; C7-C8-O9-H20 63°; hydrogen bond O9-H···O6 2.07 Å | 1.36 |
| 5 | C2-C3-C4-C5 -57°; C3-C4-C5-O6 136°; C4-C5-C7-C8 -167°; C5-C7-C8-O9 -63°; C7-C8-O9-H20 63°; hydrogen bond O9-H···O6 2.07 Å | 2.18 |

C[Si](C)(C)/C=C/c1cccc(OC(F)(F)F)c1:

| conformer | shape | energy above the lowest (kcal/mol) |
| --- | --- | --- |
| 1 | C1-Si2-C5-C6 7°; C5-C6-C7-C8 -162°; C10-C11-O12-C13 179°; C11-O12-C13-F14 -60° | 0.00 |
| 2 | C1-Si2-C5-C6 -123°; C5-C6-C7-C8 169°; C10-C11-O12-C13 1°; C11-O12-C13-F14 -62° | 0.05 |
| 3 | C1-Si2-C5-C6 0°; C5-C6-C7-C8 -5°; C10-C11-O12-C13 175°; C11-O12-C13-F14 -58° | 0.12 |
| 4 | C1-Si2-C5-C6 -115°; C5-C6-C7-C8 19°; C10-C11-O12-C13 176°; C11-O12-C13-F14 -179° | 0.23 |
| 5 | C1-Si2-C5-C6 121°; C5-C6-C7-C8 8°; C10-C11-O12-C13 -34°; C11-O12-C13-F14 -167° | 0.23 |